Proton affinities, calculated (isolated molecules, 298.15 K, ±0.5 kcal/mol):

CP(C)c1ccc(NO)cc1

ion formed: atom | proton affinity (kcal/mol)
C[PH+](C)c1ccc(NO)cc1: P | 234.7
CP(C)c1ccc([NH2+]O)cc1: N | 209.2

CN=NCN

CN=NC[NH3+]: N | 217.0